Electron affinities of radicals, calculated (isolated molecules, 298.15 K, ±0.4 kcal/mol)

radical	anion	electron affinity (kcal/mol)
[NH]c1ccc(CCN=O)cc1	[NH-]c1ccc(CCN=O)cc1	42.3
C[C](CF)C(=O)O	C[C-](CF)C(=O)O	46.6
CC(CF)C([O])=O	CC(CF)C(=O)[O-]	85.1